# Electron affinities of radicals, computed (isolated molecules, 298.15 K, from a machine-learned potential, ±0.5 kcal/mol)

radical	anion	electron affinity (kcal/mol)
[CH2]C(=O)Nc1ccc(O)cc1S	[CH2-]C(=O)Nc1ccc(O)cc1S	46.0
[CH2]C(=O)OC(CCCO)C1CC1	[CH2-]C(=O)OC(CCCO)C1CC1	48.1
CC(=O)OC(CCC[O])C1CC1	CC(=O)OC(CCC[O-])C1CC1	48.5
CC(=O)Nc1ccc([O])cc1S	CC(=O)Nc1ccc([O-])cc1S	56.2
CC(=O)[N]c1ccc(O)cc1S	CC(=O)[N-]c1ccc(O)cc1S	63.6
CC(=O)Nc1ccc(O)cc1[S]	CC(=O)Nc1ccc(O)cc1[S-]	64.8
[NH]C(=O)c1cnc(-c2ccccc2)cn1	[NH-]C(=O)c1cnc(-c2ccccc2)cn1	74.7